Computed molecules in contact (gas phase, best geometry found, against the relaxed molecules far apart, from a machine-learned potential, ±0.004 eV):

pair                       energy gained on contact (eV)  closest contact
O=C(O)CS with Fc1ccccc1    0.206                          H···C 2.43 Å
CC(=S)S with CN            0.212                          H···N 2.11 Å
O/C=C/[C@@H]1CO1 with CCO  0.346                          H···O 1.84 Å
NC(=O)CCl with CC(C)=O     0.370                          H···O 1.92 Å
CSC with OC=O              0.396                          S···H 2.22 Å
O=C(O)OCCl with NC=O       0.652                          H···O 1.63 Å
NC(N)=[NH2+] with CO       0.836                          H···O 1.96 Å
[Cl-] with CS(C)(=O)=O     0.903                          Cl···H 2.46 Å

21
O=C(O)CS and Fc1ccccc1, energy gained on contact 0.206 eV
O 1.320 -1.443 -1.019
C 1.126 -0.401 -1.588
O 0.045 0.366 -1.390
C 2.071 0.253 -2.565
S 3.168 -0.913 -3.394
H -0.492 -0.055 -0.699
H 1.499 0.777 -3.326
H 2.640 0.998 -2.010
H 3.335 -1.697 -2.323
F 0.640 1.713 2.685
C -0.296 0.942 2.112
C -0.063 -0.416 1.999
C -1.037 -1.207 1.396
C -2.213 -0.634 0.920
C -2.417 0.738 1.044
C -1.454 1.541 1.644
H 0.864 -0.835 2.360
H -0.863 -2.267 1.284
H -2.965 -1.253 0.452
H -3.326 1.187 0.670
H -1.583 2.607 1.748

15
CC(=S)S and CN, energy gained on contact 0.212 eV
C -1.106 0.624 1.530
C 0.087 1.448 1.926
S 0.006 2.709 2.952
S 1.610 0.989 1.222
H -1.989 0.973 2.055
H -1.265 0.701 0.453
H -0.926 -0.426 1.760
H 1.161 -0.050 0.476
C 0.296 -0.555 -2.137
N 0.499 -1.432 -0.982
H 1.197 0.032 -2.301
H 0.051 -1.080 -3.063
H -0.510 0.141 -1.917
H 1.228 -2.105 -1.179
H -0.338 -1.967 -0.796

21
O/C=C/[C@@H]1CO1 and CCO, energy gained on contact 0.346 eV
O 0.889 -0.443 2.193
C 0.780 0.816 1.714
C -0.136 1.255 0.845
C -0.164 2.660 0.384
C 0.824 3.203 -0.558
O 0.889 3.510 0.837
H 0.213 -1.005 1.781
H 1.533 1.479 2.113
H -0.908 0.592 0.475
H -1.137 3.140 0.395
H 0.564 4.039 -1.194
H 1.607 2.545 -0.912
C -0.865 -2.502 -1.763
C -0.008 -2.275 -0.538
O -0.800 -2.015 0.625
H -0.238 -2.662 -2.638
H -1.504 -1.639 -1.944
H -1.499 -3.380 -1.638
H 0.615 -1.392 -0.658
H 0.650 -3.127 -0.356
H -1.307 -2.800 0.837